Computed reaction energies (isolated molecules, 298.15 K, from a machine-learned potential, ±0.6 kcal/mol):

reaction	reaction enthalpy (kcal/mol)	Gibbs energy of reaction (kcal/mol)
C=C(O)CC + Cl (hydrogen chloride) = CCC(C)(O)Cl	-16.7	-5.9
CN=C(CN)OC + ClCl (chlorine) = CN=C(OC)C(N)Cl + Cl (hydrogen chloride)	-33.5	-32.6
O=CCC(O)=CCF + ClCl (chlorine) = O=CCC(O)=CC(F)Cl + Cl (hydrogen chloride)	-31.2	-30.5
CC(C)(C)C1COO1 + ClCl (chlorine) = CC(C)(C)C1OOC1Cl + Cl (hydrogen chloride)	-32.6	-32.2
[N-]=[N+]=CC(F)(F)F + O (water) = OCC(F)(F)F + N#N (nitrogen)	-59.7	-58.7
CCC=CC[N+](=O)[O-] + Br (hydrogen bromide) = CCCC(Br)C[N+](=O)[O-]	-16.5	-5.7
O=C1OC(O)CC1S + ClCl (chlorine) = O=C1OC(O)CC1(S)Cl + Cl (hydrogen chloride)	-25.7	-24.4
CN(CCC#N)[N+](=O)[O-] + ClCl (chlorine) = N#CCCN(CCl)[N+](=O)[O-] + Cl (hydrogen chloride)	-28.7	-28.2